Calculated positions (Å) and forces (eV/Å, ±0.009), distorted molecules. Atoms in the order of the SMILES, hydrogens last

**NCc1nccc(-c2ccc(Cl)cc2)n1**

Energy above the relaxed shape: 2.187 eV

N1: at (-1.586, -4.392, 0.617); force (-3.908, 1.698, -6.238)
C2: at (-0.948, -3.335, -0.311); force (-0.202, -0.636, 2.606)
C3: at (-1.179, -1.879, 0.115); force (-1.139, 0.687, 1.032)
N4: at (-2.360, -1.559, 0.790); force (1.401, -2.376, -1.768)
C5: at (-2.569, -0.297, 1.014); force (0.767, 1.370, 0.706)
C6: at (-1.584, 0.665, 0.820); force (1.262, -0.394, -1.322)
C7: at (-0.358, 0.287, 0.162); force (-4.422, -1.944, 1.933)
C8: at (0.664, 1.173, -0.097); force (5.274, 3.740, -2.289)
C9: at (1.675, 0.880, -1.120); force (-5.217, -4.531, 2.113)
C10: at (2.654, 1.685, -1.449); force (4.149, 1.457, -2.275)
C11: at (2.820, 2.884, -0.845); force (-1.912, 4.850, 3.174)
Cl12: at (4.034, 4.136, -1.247); force (-0.515, -1.347, -0.075)
C13: at (1.800, 3.428, 0.167); force (2.023, -7.805, -4.734)
C14: at (0.839, 2.485, 0.491); force (-1.706, -0.155, -0.113)
N15: at (-0.226, -1.006, -0.201); force (0.076, -0.417, -0.117)
H16: at (-2.608, -4.045, 0.675); force (2.040, -1.001, 0.145)
H17: at (-1.237, -4.256, 1.460); force (2.026, 0.776, 4.883)
H18: at (0.131, -3.529, -0.205); force (-0.404, 0.208, -0.838)
H19: at (-1.370, -3.438, -1.297); force (0.287, -0.352, -0.372)
H20: at (-3.507, -0.007, 1.466); force (-0.162, -0.066, 0.007)
H21: at (-1.785, 1.686, 1.035); force (-0.089, 0.600, 0.235)
H22: at (1.546, -0.145, -1.598); force (0.346, 1.580, 0.547)
H23: at (3.396, 1.393, -2.223); force (-0.669, 0.207, 0.613)
H24: at (1.854, 4.292, 0.623); force (0.498, 4.294, 1.879)
H25: at (0.042, 2.882, 1.122); force (0.196, -0.441, 0.271)

**O=c1ccoc([N+](=O)[O-])c1**

Energy above the relaxed shape: 0.699 eV

O1: at (1.705, -0.063, 2.273); force (-0.245, -0.010, 0.326)
C2: at (0.827, -0.041, 1.430); force (1.691, 0.051, -1.207)
C3: at (-0.603, -0.059, 1.739); force (0.029, 0.012, -0.478)
C4: at (-1.520, -0.039, 0.763); force (0.013, -0.007, 0.177)
O5: at (-1.215, 0.000, -0.562); force (0.509, 0.008, 0.201)
C6: at (0.082, 0.025, -0.869); force (3.050, 0.016, 0.571)
N7: at (0.280, 0.079, -2.328); force (-0.234, -0.011, -0.032)
O8: at (-0.715, 0.098, -3.027); force (-0.034, 0.005, -0.113)
O9: at (1.438, 0.100, -2.712); force (0.001, 0.002, -0.035)
C10: at (1.229, 0.011, -0.055); force (-11.205, -0.214, 2.884)
H11: at (-0.918, -0.089, 2.770); force (0.072, -0.001, 0.017)
H12: at (-2.587, -0.051, 0.908); force (-0.015, -0.001, -0.005)
H13: at (2.121, 0.032, -0.374); force (6.370, 0.150, -2.307)

**CC(=O)O[C@H]1C[C@H]1/C=C/C#N**

Energy above the relaxed shape: 0.159 eV

C1: at (-1.725, 2.471, 0.430); force (-0.017, 0.013, 0.007)
C2: at (-1.667, 1.025, 0.051); force (0.028, 0.032, -0.021)
O3: at (-2.290, 0.131, 0.553); force (-0.022, -0.027, 0.013)
O4: at (-0.787, 0.831, -0.969); force (-0.004, -0.024, 0.003)
C5: at (-0.647, -0.513, -1.361); force (0.010, 0.024, 0.049)
C6: at (0.598, -0.836, -2.089); force (0.178, 2.577, 2.859)
C7: at (0.401, -1.346, -0.666); force (0.004, 0.070, 0.006)
C8: at (1.191, -0.736, 0.405); force (-0.017, -0.020, 0.018)
C9: at (1.575, -1.394, 1.507); force (0.001, 0.005, -0.008)
C10: at (2.344, -0.758, 2.529); force (-0.040, -0.035, -0.041)
N11: at (2.967, -0.254, 3.365); force (0.036, 0.032, 0.041)
H12: at (-0.753, 2.788, 0.802); force (-0.004, -0.004, -0.003)
H13: at (-1.958, 3.074, -0.445); force (0.005, -0.007, 0.012)
H14: at (-2.478, 2.611, 1.198); force (0.010, 0.000, -0.011)
H15: at (-1.577, -0.996, -1.619); force (0.012, 0.004, -0.005)
H16: at (1.308, -0.032, -2.212); force (-0.011, 0.026, 0.055)
H17: at (0.557, -1.492, -2.830); force (-0.176, -2.651, -2.962)
H18: at (0.161, -2.391, -0.542); force (-0.002, -0.022, -0.006)
H19: at (1.469, 0.304, 0.289); force (0.002, 0.004, -0.003)
H20: at (1.313, -2.431, 1.668); force (0.005, 0.003, -0.002)